Torsional profiles (computed, isolated molecules, the rest relaxed at each angle, atoms numbered as in the SMILES, hydrogens last, machine-learned potential, ±0.4 kJ/mol)

C[Si](C)(C)CC(=O)F

| C1-Si2-C5-C6 angle (degrees) | relative energy (kJ/mol) |
| --- | --- |
| -150 | 2.0 |
| -120 | 5.2 |
| -90 | 1.9 |
| -60 | 0.0 |
| -30 | 2.0 |
| 0 | 5.2 |
| 30 | 2.0 |
| 60 | 0.0 |
| 90 | 1.9 |
| 120 | 5.2 |
| 150 | 2.0 |
| 180 | 0.0 |

CC(=O)C1=CCC[C@@H]1[C@@H]1CO1

| C7-C8-C9-C10 angle (degrees) | relative energy (kJ/mol) |
| --- | --- |
| -150 | 21.3 |
| -120 | 21.2 |
| -90 | 10.7 |
| -60 | 9.7 |
| -30 | 16.1 |
| 0 | 9.5 |
| 30 | 1.3 |
| 60 | 4.6 |
| 90 | 13.4 |
| 120 | 5.9 |
| 150 | 0.0 |
| 180 | 8.3 |

C[P@@H]P(C)C

| C1-P2-P3-C4 angle (degrees) | relative energy (kJ/mol) |
| --- | --- |
| -150 | 4.8 |
| -120 | 10.1 |
| -90 | 3.4 |
| -60 | 2.7 |
| -30 | 13.2 |
| 0 | 23.6 |
| 30 | 11.8 |
| 60 | 0.9 |
| 90 | 1.8 |
| 120 | 5.1 |
| 150 | 1.7 |
| 180 | 0.3 |

CCC(C)=C=O

| C1-C2-C3-C4 angle (degrees) | relative energy (kJ/mol) |
| --- | --- |
| -150 | 3.8 |
| -120 | 8.2 |
| -90 | 4.1 |
| -60 | 1.1 |
| -30 | 7.4 |
| 0 | 14.8 |
| 30 | 7.4 |
| 60 | 1.1 |
| 90 | 4.1 |
| 120 | 8.2 |
| 150 | 3.8 |
| 180 | 0.0 |

CP(C)Cc1ccccc1

| P2-C4-C5-C6 angle (degrees) | relative energy (kJ/mol) |
| --- | --- |
| -150 | 6.0 |
| -120 | 0.8 |
| -90 | 1.2 |
| -60 | 0.7 |
| -30 | 6.1 |
| 0 | 10.5 |
| 30 | 6.1 |
| 60 | 0.7 |
| 90 | 1.2 |
| 120 | 0.8 |
| 150 | 6.0 |
| 180 | 10.5 |